Computed enthalpies of isomers (isolated molecules, 298.15 K)

**C5H4N2O2 (±1.7 kJ/mol)**

isomer           ΔH relative to the lowest isomer listed (kJ/mol)
O=COc1ncccn1     0
O=C(O)c1ccnnc1   45
c1cnc2c(n1)OCO2  68
N#Cc1ocnc1CO     83
O=Cc1ccc(O)nn1   83
N#Cc1cc(CO)no1   188
COc1cc(C#N)on1   210
COc1cc(C#N)no1   210
C#CCOc1ncon1     320

**C13H19FN2O6S (±4 kJ/mol)**

isomer                                                                 ΔH relative to the lowest isomer listed (kJ/mol)
CCOc1[nH]c2c(c1CCS(N)(=O)=O)C[C@@](F)(C(=O)OC)CO2                      0
O=C(O)[C@@H]1O[C@@H]2O[C@@]21S(=O)(=O)N[C@H]1CC[C@@]2(F)CNCC[C@@H]2C1  106